Bond lengths and angles (calculated, gas phase, atoms numbered as in the SMILES, hydrogens last):

**CN(C)CSSCO**

{"bond": "C1-N2", "length_angstrom": 1.459}
{"bond": "N2-C3", "length_angstrom": 1.457}
{"bond": "N2-C4", "length_angstrom": 1.453}
{"bond": "C4-S5", "length_angstrom": 1.811}
{"bond": "S5-S6", "length_angstrom": 2.036}
{"bond": "S6-C7", "length_angstrom": 1.825}
{"bond": "C7-O8", "length_angstrom": 1.388}

{"angle": "C1-N2-C3", "value_degrees": 110.6}
{"angle": "C1-N2-C4", "value_degrees": 110.2}
{"angle": "C3-N2-C4", "value_degrees": 111.4}
{"angle": "N2-C4-S5", "value_degrees": 113.8}
{"angle": "C4-S5-S6", "value_degrees": 102.5}
{"angle": "S5-S6-C7", "value_degrees": 102.2}
{"angle": "S6-C7-O8", "value_degrees": 114.4}

**CN(C)CSSC[S@@](C)=O**

{"bond": "C1-N2", "length_angstrom": 1.454}
{"bond": "N2-C3", "length_angstrom": 1.449}
{"bond": "N2-C4", "length_angstrom": 1.436}
{"bond": "C4-S5", "length_angstrom": 1.822}
{"bond": "S5-S6", "length_angstrom": 2.025}
{"bond": "S6-C7", "length_angstrom": 1.807}
{"bond": "C7-S8", "length_angstrom": 1.821}
{"bond": "S8-C9", "length_angstrom": 1.791}
{"bond": "S8=O10", "length_angstrom": 1.484}

{"angle": "C1-N2-C3", "value_degrees": 111.6}
{"angle": "C1-N2-C4", "value_degrees": 110.7}
{"angle": "C3-N2-C4", "value_degrees": 112.5}
{"angle": "N2-C4-S5", "value_degrees": 113.5}
{"angle": "C4-S5-S6", "value_degrees": 103.5}
{"angle": "S5-S6-C7", "value_degrees": 104.8}
{"angle": "S6-C7-S8", "value_degrees": 117.5}
{"angle": "C7-S8-C9", "value_degrees": 97.6}
{"angle": "C7-S8-O10", "value_degrees": 108.5}
{"angle": "C9-S8-O10", "value_degrees": 106.1}

**CN(C)CSSC[Si](C)(C)C**

{"bond": "C1-N2", "length_angstrom": 1.451}
{"bond": "N2-C3", "length_angstrom": 1.451}
{"bond": "N2-C4", "length_angstrom": 1.427}
{"bond": "C4-S5", "length_angstrom": 1.861}
{"bond": "S5-S6", "length_angstrom": 2.040}
{"bond": "S6-C7", "length_angstrom": 1.806}
{"bond": "C7-Si8", "length_angstrom": 1.891}
{"bond": "Si8-C9", "length_angstrom": 1.865}
{"bond": "Si8-C10", "length_angstrom": 1.867}
{"bond": "Si8-C11", "length_angstrom": 1.864}

{"angle": "C1-N2-C3", "value_degrees": 111.4}
{"angle": "C1-N2-C4", "value_degrees": 113.4}
{"angle": "C3-N2-C4", "value_degrees": 113.0}
{"angle": "N2-C4-S5", "value_degrees": 117.2}
{"angle": "C4-S5-S6", "value_degrees": 102.9}
{"angle": "S5-S6-C7", "value_degrees": 103.8}
{"angle": "S6-C7-Si8", "value_degrees": 110.8}
{"angle": "C7-Si8-C9", "value_degrees": 109.0}
{"angle": "C7-Si8-C10", "value_degrees": 107.0}
{"angle": "C7-Si8-C11", "value_degrees": 109.3}
{"angle": "C9-Si8-C10", "value_degrees": 110.3}
{"angle": "C9-Si8-C11", "value_degrees": 110.6}
{"angle": "C10-Si8-C11", "value_degrees": 110.6}

**CN(C)CSSCc1cccs1**

{"bond": "C1-N2", "length_angstrom": 1.451}
{"bond": "N2-C3", "length_angstrom": 1.451}
{"bond": "N2-C4", "length_angstrom": 1.424}
{"bond": "C4-S5", "length_angstrom": 1.869}
{"bond": "S5-S6", "length_angstrom": 2.031}
{"bond": "S6-C7", "length_angstrom": 1.832}
{"bond": "C7-C8", "length_angstrom": 1.488}
{"bond": "C8:C9", "length_angstrom": 1.370}
{"bond": "C9:C10", "length_angstrom": 1.419}
{"bond": "C10:C11", "length_angstrom": 1.368}
{"bond": "C11:S12", "length_angstrom": 1.710}
{"bond": "S12:C8", "length_angstrom": 1.719}

{"angle": "C1-N2-C3", "value_degrees": 111.6}
{"angle": "C1-N2-C4", "value_degrees": 113.4}
{"angle": "C3-N2-C4", "value_degrees": 113.6}
{"angle": "N2-C4-S5", "value_degrees": 117.0}
{"angle": "C4-S5-S6", "value_degrees": 103.6}
{"angle": "S5-S6-C7", "value_degrees": 102.7}
{"angle": "S6-C7-C8", "value_degrees": 113.7}
{"angle": "C7-C8-C9", "value_degrees": 128.1}
{"angle": "C7-C8-S12", "value_degrees": 121.1}
{"angle": "C9-C8-S12", "value_degrees": 110.7}
{"angle": "C8-C9-C10", "value_degrees": 113.0}
{"angle": "C9-C10-C11", "value_degrees": 112.4}
{"angle": "C10-C11-S12", "value_degrees": 111.5}
{"angle": "C11-S12-C8", "value_degrees": 92.4}

**COC(=O)CSSC**

{"bond": "C1-O2", "length_angstrom": 1.433}
{"bond": "O2-C3", "length_angstrom": 1.340}
{"bond": "C3=O4", "length_angstrom": 1.205}
{"bond": "C3-C5", "length_angstrom": 1.502}
{"bond": "C5-S6", "length_angstrom": 1.823}
{"bond": "S6-S7", "length_angstrom": 2.027}
{"bond": "S7-C8", "length_angstrom": 1.809}

{"angle": "C1-O2-C3", "value_degrees": 114.5}
{"angle": "O2-C3-O4", "value_degrees": 123.8}
{"angle": "O2-C3-C5", "value_degrees": 111.2}
{"angle": "O4-C3-C5", "value_degrees": 125.0}
{"angle": "C3-C5-S6", "value_degrees": 110.6}
{"angle": "C5-S6-S7", "value_degrees": 103.9}
{"angle": "S6-S7-C8", "value_degrees": 103.9}

**COC(=O)CSSCBr**

{"bond": "C1-O2", "length_angstrom": 1.434}
{"bond": "O2-C3", "length_angstrom": 1.339}
{"bond": "C3=O4", "length_angstrom": 1.203}
{"bond": "C3-C5", "length_angstrom": 1.512}
{"bond": "C5-S6", "length_angstrom": 1.802}
{"bond": "S6-S7", "length_angstrom": 2.032}
{"bond": "S7-C8", "length_angstrom": 1.792}
{"bond": "C8-Br9", "length_angstrom": 1.944}

{"angle": "C1-O2-C3", "value_degrees": 114.6}
{"angle": "O2-C3-O4", "value_degrees": 123.9}
{"angle": "O2-C3-C5", "value_degrees": 109.4}
{"angle": "O4-C3-C5", "value_degrees": 126.8}
{"angle": "C3-C5-S6", "value_degrees": 115.7}
{"angle": "C5-S6-S7", "value_degrees": 102.6}
{"angle": "S6-S7-C8", "value_degrees": 103.3}
{"angle": "S7-C8-Br9", "value_degrees": 114.0}